Computed geometry of O/C=C/CO, C3H6O2 (gas phase, Å, at the energy minimum):

Rotational constants (GHz): 20.680, 2.185, 2.149

11
O/C=C/CO C3H6O2
O -2.4058 0.2609 0.6570
C -1.0953 0.5152 0.4086
C -0.1290 -0.3864 0.2318
C 1.2791 0.0195 -0.0454
O 1.7244 -0.4022 -1.3305
H -2.5368 -0.6903 0.6903
H -0.9024 1.5786 0.3748
H -0.3533 -1.4472 0.2620
H 1.9660 -0.4486 0.6570
H 1.3779 1.1035 0.0648
H 1.0751 -0.1030 -1.9702